One bond to hydrogen stretched or pressed: calculated positions (Å) and forces (kcal/mol/Å, ±0.2); atoms in the order of the SMILES, hydrogens last

molecule            bond    relaxed length (Å)  length (Å)  force on H, away from its neighbour (kcal/mol/Å)  energy above the relaxed shape (kcal/mol)
CN(C)CCCOP(=O)(O)O  C3–H17  1.085               1.410       -107.8                                            23.5
C=C/C(CO)=N\O       C4–H11  1.094               1.421       -96.7                                             21.7

CN(C)CCCOP(=O)(O)O

atom x y z Fx Fy Fz
C1 -1.516 0.423 -2.010 0.4 1.9 -1.1
N2 -0.705 0.467 -0.796 4.5 2.8 7.0
C3 -0.084 1.783 -0.663 53.7 -1.5 67.4
C4 -1.552 0.140 0.358 0.2 -0.1 0.5
C5 -0.845 0.095 1.706 -0.9 -0.3 1.3
C6 0.281 -0.912 1.827 0.0 -0.6 0.1
O7 1.455 -0.416 1.167 0.9 -1.6 0.5
P8 2.152 -1.352 0.081 -0.5 1.3 -0.4
O9 2.629 -2.638 0.566 0.0 -0.5 0.2
O10 3.301 -0.380 -0.419 -0.1 -0.4 0.1
O11 1.124 -1.403 -1.084 0.0 0.3 0.2
H12 -2.322 1.166 -1.980 0.0 -0.2 -0.2
H13 -1.955 -0.567 -2.119 0.2 -0.3 0.5
H14 -0.886 0.620 -2.874 0.1 0.1 -0.3
H15 0.485 1.997 -1.565 4.4 -0.4 4.0
H16 -0.839 2.568 -0.528 3.2 -0.2 5.4
H17 0.805 1.790 0.431 -66.5 0.4 -84.9
H18 -2.378 0.862 0.417 -0.1 0.0 0.1
H19 -1.992 -0.839 0.158 0.0 0.2 -0.1
H20 -1.605 -0.169 2.446 0.2 -0.2 -0.4
H21 -0.470 1.079 1.989 -0.5 -0.5 0.0
H22 -0.009 -1.880 1.410 0.1 0.3 0.2
H23 0.543 -1.062 2.873 -0.2 0.0 -0.3
H24 4.155 -0.713 -0.132 0.0 0.0 0.0
H25 0.430 -0.659 -1.009 0.8 -0.5 0.1

C=C/C(CO)=N\O

atom x y z Fx Fy Fz
C1 -1.120 1.281 -1.330 0.2 -0.3 -0.2
C2 -0.894 0.036 -0.898 -0.5 0.8 -1.1
C3 0.087 -0.286 0.133 -3.9 5.7 4.0
C4 0.909 0.799 0.778 -41.1 44.7 39.8
O5 1.807 0.318 1.746 -7.7 8.1 -8.4
N6 0.328 -1.470 0.565 0.1 -0.6 1.3
O7 -0.451 -2.450 -0.051 0.7 1.3 -0.2
H8 -1.855 1.472 -2.098 0.0 -0.2 -0.1
H9 -0.586 2.135 -0.937 -0.2 -0.4 0.3
H10 -1.446 -0.795 -1.313 0.3 0.2 0.2
H11 0.026 1.740 1.373 59.1 -64.0 -42.1
H12 1.465 1.323 -0.005 -5.0 6.1 5.5
H13 1.673 -0.635 1.796 -2.2 -1.1 0.8
H14 -0.145 -3.252 0.376 0.3 -0.4 0.3